## Calculated conformers of Cc1nnncc1OCC1CCCCCC1 (gas phase, atoms numbered as in the SMILES, hydrogens last, from a machine-learned potential, ±0.4 kJ/mol)

conformer: shape, ΔE (kJ/mol)
1: C6-C7-O8-C9 1°; C7-O8-C9-C10 180°; O8-C9-C10-C11 -61°, 0.0
2: C6-C7-O8-C9 0°; C7-O8-C9-C10 180°; O8-C9-C10-C11 56°, 0.3
3: C6-C7-O8-C9 -3°; C7-O8-C9-C10 -78°; O8-C9-C10-C11 -63°, 0.7
4: C6-C7-O8-C9 3°; C7-O8-C9-C10 79°; O8-C9-C10-C11 62°, 1.2
5: C6-C7-O8-C9 0°; C7-O8-C9-C10 -179°; O8-C9-C10-C11 64°, 1.6